Calculated conformers (isolated molecules, atoms numbered as in the SMILES, hydrogens last, from a machine-learned potential, ±0.4 kJ/mol):

COC(=O)c1cncc(C(C)(C)CC(=O)Nc2cncnn2)n1

conformer: shape | ΔE (kJ/mol)
1: C1-O2-C3-O4 -5°; O2-C3-C5-C6 179°; C8-C9-C10-C11 -64°; C9-C10-C13-C14 -78°; C10-C13-C14-O15 -86°; hydrogen bond N16-H···N23 2.15 Å | 0.00
2: C1-O2-C3-O4 -3°; O2-C3-C5-C6 7°; C8-C9-C10-C11 -49°; C9-C10-C13-C14 73°; C10-C13-C14-O15 86°; hydrogen bond N16-H···N23 2.06 Å | 6.14
3: C1-O2-C3-O4 3°; O2-C3-C5-C6 -9°; C8-C9-C10-C11 -3°; C9-C10-C13-C14 65°; C10-C13-C14-O15 77° | 13.91
4: C1-O2-C3-O4 0°; O2-C3-C5-C6 -1°; C8-C9-C10-C11 -13°; C9-C10-C13-C14 59°; C10-C13-C14-O15 -4° | 18.72

CC(=O)[C@@H]1CC[C@H]1S(=O)(=O)c1ncn[nH]1

1: C1-C2-C4-C5 -96°; C6-C7-S8-O9 -83°; C7-S8-C11-N12 -62° | 0.00
2: C1-C2-C4-C5 -157°; C6-C7-S8-O9 162°; C7-S8-C11-N12 64° | 6.20
3: C1-C2-C4-C5 -160°; C6-C7-S8-O9 42°; C7-S8-C11-N12 61° | 7.61
4: C1-C2-C4-C5 -91°; C6-C7-S8-O9 173°; C7-S8-C11-N12 60° | 8.24

NC(=O)C[C@@H](O)[C@H](O)F

1: H10-N1-C2-O3 -180°; N1-C2-C4-C5 -136°; C2-C4-C5-O6 157°; C4-C5-O6-H15 75°; C4-C5-C7-O8 66°; hydrogen bond O8-H···O3 1.71 Å | 0.00
2: H10-N1-C2-O3 6°; N1-C2-C4-C5 94°; C2-C4-C5-O6 -76°; C4-C5-O6-H15 94°; C4-C5-C7-O8 37°; hydrogen bond O8-H···O3 1.86 Å | 4.69
3: H10-N1-C2-O3 -179°; N1-C2-C4-C5 158°; C2-C4-C5-O6 63°; C4-C5-O6-H15 -55°; C4-C5-C7-O8 66°; hydrogen bond O6-H···O3 1.97 Å | 4.84
4: H10-N1-C2-O3 -5°; N1-C2-C4-C5 -54°; C2-C4-C5-O6 74°; C4-C5-O6-H15 -173°; C4-C5-C7-O8 -64°; hydrogen bond N1-H···O6 2.12 Å; hydrogen bond O8-H···O6 2.26 Å | 4.95
5: H10-N1-C2-O3 -2°; N1-C2-C4-C5 156°; C2-C4-C5-O6 63°; C4-C5-O6-H15 -55°; C4-C5-C7-O8 -171°; hydrogen bond O6-H···O3 1.93 Å; hydrogen bond O8-H···O6 2.09 Å | 6.31

CP(C)CC(=O)NCCN

1: C1-P2-C4-C5 42°; P2-C4-C5-O6 77°; C4-C5-N7-C8 172°; C5-N7-C8-C9 163°; N7-C8-C9-N10 55° | 0.00
2: C1-P2-C4-C5 -61°; P2-C4-C5-O6 73°; C4-C5-N7-C8 179°; C5-N7-C8-C9 -87°; N7-C8-C9-N10 -60° | 3.02
3: C1-P2-C4-C5 -64°; P2-C4-C5-O6 115°; C4-C5-N7-C8 168°; C5-N7-C8-C9 -76°; N7-C8-C9-N10 -59° | 4.55
4: C1-P2-C4-C5 -74°; P2-C4-C5-O6 137°; C4-C5-N7-C8 -176°; C5-N7-C8-C9 -98°; N7-C8-C9-N10 59° | 6.18